## Effects of one substituent, calculated (isolated molecules, 298.15 K, ±0.02 eV)

### Bond dissociation enthalpy

substituent: molecule; product; bond dissociation enthalpy (eV)
amino: NCOC(=O)c1cccc(CN)c1; NCOC(=O)c1[c]ccc(CN)c1 + [H]; 4.981
hydroxymethyl: NCc1cccc(C(=O)OCCO)c1; NCc1cc[c]c(C(=O)OCCO)c1 + [H]; 4.938
formyl: NCc1cccc(C(=O)OCC=O)c1; NCc1cc[c]c(C(=O)OCC=O)c1 + [H]; 4.939
vinyl: C=CCOC(=O)c1cccc(CN)c1; C=CCOC(=O)c1[c]ccc(CN)c1 + [H]; 4.935
acetamido: CC(=O)NCOC(=O)c1cccc(CN)c1; CC(=O)NCOC(=O)c1[c]ccc(CN)c1 + [H]; 4.949
chloro: NCc1cccc(C(=O)OCCl)c1; NCc1cc[c]c(C(=O)OCCl)c1 + [H]; 4.950
nitro: NCc1cccc(C(=O)OC[N+](=O)[O-])c1; NCc1cc[c]c(C(=O)OC[N+](=O)[O-])c1 + [H]; 4.940
carbamoyl: NCc1cccc(C(=O)OCC(N)=O)c1; NCc1cc[c]c(C(=O)OCC(N)=O)c1 + [H]; 4.914
phenyl: NCc1cccc(C(=O)OCc2ccccc2)c1; NCc1cc[c]c(C(=O)OCc2ccccc2)c1 + [H]; 4.935
acetoxy: CC(=O)OCOC(=O)c1cccc(CN)c1; CC(=O)OCOC(=O)c1[c]ccc(CN)c1 + [H]; 4.952
acetyl: CC(=O)COC(=O)c1cccc(CN)c1; CC(=O)COC(=O)c1[c]ccc(CN)c1 + [H]; 4.934
methylsulfonyl: CS(=O)(=O)COC(=O)c1cccc(CN)c1; CS(=O)(=O)COC(=O)c1[c]ccc(CN)c1 + [H]; 4.960
methoxycarbonyl: COC(=O)COC(=O)c1cccc(CN)c1; COC(=O)COC(=O)c1[c]ccc(CN)c1 + [H]; 4.939
methyl: CCOC(=O)c1cccc(CN)c1; CCOC(=O)c1[c]ccc(CN)c1 + [H]; 4.935
tert-butyl: CC(C)(C)COC(=O)c1cccc(CN)c1; CC(C)(C)COC(=O)c1[c]ccc(CN)c1 + [H]; 4.928
H: COC(=O)c1cccc(CN)c1; COC(=O)c1[c]ccc(CN)c1 + [H]; 4.936
bromo: NCc1cccc(C(=O)OCBr)c1; NCc1cc[c]c(C(=O)OCBr)c1 + [H]; 4.951
isopropyl: CC(C)COC(=O)c1cccc(CN)c1; CC(C)COC(=O)c1[c]ccc(CN)c1 + [H]; 4.930
trifluoromethyl: NCc1cccc(C(=O)OCC(F)(F)F)c1; NCc1cc[c]c(C(=O)OCC(F)(F)F)c1 + [H]; 4.950
cyano: N#CCOC(=O)c1cccc(CN)c1; N#CCOC(=O)c1[c]ccc(CN)c1 + [H]; 4.947

substituent: molecule; product; bond dissociation enthalpy (eV)
formyl: CC(=O)NC(CC=O)OC(C)=O; CC(=O)N[CH]OC(C)=O + [CH2]C=O; 3.541
acetyl: CC(=O)CC(NC(C)=O)OC(C)=O; [CH2]C(C)=O + CC(=O)N[CH]OC(C)=O; 3.636
trimethylsilyl: CC(=O)NC(C[Si](C)(C)C)OC(C)=O; CC(=O)N[CH]OC(C)=O + [CH2][Si](C)(C)C; 3.789
isopropenyl: C=C(C)CC(NC(C)=O)OC(C)=O; [CH2]C(=C)C + CC(=O)N[CH]OC(C)=O; 3.231
H: CC(=O)NC(C)OC(C)=O; CC(=O)N[CH]OC(C)=O + [CH3]; 3.853
difluoromethyl: CC(=O)NC(CC(F)F)OC(C)=O; CC(=O)N[CH]OC(C)=O + [CH2]C(F)F; 3.901

### Deprotonation enthalpy

substituent: molecule; product; deprotonation enthalpy (eV)
difluoromethyl: CS(=O)(=O)C(=O)CC(=O)C(F)F; CS(=O)(=O)C(=O)[CH-]C(=O)C(F)F; 13.538
2-furyl: CS(=O)(=O)C(=O)CC(=O)c1ccco1; CS(=O)(=O)C(=O)[CH-]C(=O)c1ccco1; 14.055
methylsulfinyl: CS(=O)C(=O)CC(=O)S(C)(=O)=O; CS(=O)C(=O)[CH-]C(=O)S(C)(=O)=O; 13.796
cyanomethyl: CS(=O)(=O)C(=O)CC(=O)CC#N; CS(=O)(=O)C(=O)[CH-]C(=O)CC#N; 13.416
H: CS(=O)(=O)C(=O)CC=O; CS(=O)(=O)C(=O)[CH-]C=O; 13.724
trifluoromethyl: CS(=O)(=O)C(=O)CC(=O)C(F)(F)F; CS(=O)(=O)C(=O)[CH-]C(=O)C(F)(F)F; 13.496